# Conformers (calculated, isolated molecules, atoms numbered as in the SMILES, hydrogens last, from a machine-learned potential, ±0.1 kcal/mol)

## CS(=O)(=O)[C@@H](O)/C=C/C(=O)c1cccs1

| conformer | shape | ΔE (kcal/mol) |
| --- | --- | --- |
| 1 | C1-S2-C5-O6 -70°; S2-C5-O6-H20 -48°; S2-C5-C7-C8 -123°; C7-C8-C9-O10 -7°; C8-C9-C11-C12 -1°; hydrogen bond O6-H···O4 2.30 Å | 0.00 |
| 2 | C1-S2-C5-O6 -70°; S2-C5-O6-H20 -49°; S2-C5-C7-C8 -122°; C7-C8-C9-O10 -6°; C8-C9-C11-C12 -180° | 0.65 |
| 3 | C1-S2-C5-O6 -71°; S2-C5-O6-H20 -49°; S2-C5-C7-C8 75°; C7-C8-C9-O10 -1°; C8-C9-C11-C12 -3° | 0.96 |
| 4 | C1-S2-C5-O6 -72°; S2-C5-O6-H20 -49°; S2-C5-C7-C8 76°; C7-C8-C9-O10 3°; C8-C9-C11-C12 -1° | 0.97 |
| 5 | C1-S2-C5-O6 -70°; S2-C5-O6-H20 -50°; S2-C5-C7-C8 70°; C7-C8-C9-O10 -7°; C8-C9-C11-C12 -5° | 0.99 |

## CS(=O)(=O)[C@@H](O)/C=C\C=O

| conformer | shape | ΔE (kcal/mol) |
| --- | --- | --- |
| 1 | C1-S2-C5-O6 -70°; S2-C5-O6-H15 -50°; S2-C5-C7-C8 80°; C7-C8-C9-O10 -179° | 0.00 |
| 2 | C1-S2-C5-O6 161°; S2-C5-O6-H15 -46°; S2-C5-C7-C8 103°; C7-C8-C9-O10 -20°; hydrogen bond O6-H···O3 2.21 Å | 0.24 |
| 3 | C1-S2-C5-O6 -68°; S2-C5-O6-H15 -50°; S2-C5-C7-C8 -122°; C7-C8-C9-O10 177° | 0.48 |
| 4 | C1-S2-C5-O6 -56°; S2-C5-O6-H15 86°; S2-C5-C7-C8 -106°; C7-C8-C9-O10 8°; hydrogen bond O6-H···O10 1.72 Å | 1.12 |
| 5 | C1-S2-C5-O6 52°; S2-C5-O6-H15 -168°; S2-C5-C7-C8 172°; C7-C8-C9-O10 16°; hydrogen bond O6-H···O10 1.93 Å | 1.43 |

## C[S@@](=O)C(=O)/C=C/[C@H](O)C(F)(F)F

| conformer | shape | ΔE (kcal/mol) |
| --- | --- | --- |
| 1 | C1-S2-C4-O5 64°; S2-C4-C6-C7 -173°; C6-C7-C8-O9 -6°; C7-C8-O9-H20 -60°; C7-C8-C10-F11 -54° | 0.00 |
| 2 | C1-S2-C4-O5 60°; S2-C4-C6-C7 -178°; C6-C7-C8-O9 -4°; C7-C8-O9-H20 176°; C7-C8-C10-F11 -63° | 0.03 |
| 3 | C1-S2-C4-O5 64°; S2-C4-C6-C7 4°; C6-C7-C8-O9 -8°; C7-C8-O9-H20 -65°; C7-C8-C10-F11 -174° | 0.61 |
| 4 | C1-S2-C4-O5 64°; S2-C4-C6-C7 -175°; C6-C7-C8-O9 -135°; C7-C8-O9-H20 179°; C7-C8-C10-F11 -67° | 0.67 |
| 5 | C1-S2-C4-O5 63°; S2-C4-C6-C7 -178°; C6-C7-C8-O9 -121°; C7-C8-O9-H20 -60°; C7-C8-C10-F11 -56° | 1.20 |